Enthalpies of isomers (calculated, isolated molecules, 298.15 K)

**C11H12O2 (±0.02 eV)**

isomer,ΔH relative to the lowest isomer listed (eV)
C=C[C@@H](O/C=C\O)c1ccccc1,0.000
O/C=C(\Oc1ccccc1)C1CC1,0.091
C/C(=C/[C@@H]1CO1)Oc1ccccc1,0.318

**C8H12BrNO2 (±0.01 eV)**

isomer,ΔH relative to the lowest isomer listed (eV)
COC(=O)[C@@H]1C[C@@H]2[C@@H](Br)N[C@@H]2C1,0.000
COC(=O)[C@@H]1C[C@@H]2[C@H](Br)N[C@@H]2C1,0.140
COC(=O)[C@@H]1C[C@H]2[C@@H](Br)N[C@@H]2C1,1.176
COC(=O)[C@@H]1C[C@H]2[C@H](Br)N[C@@H]2C1,1.266